**Enthalpies of isomers, calculated (isolated molecules, 298.15 K)**

C14H16N2O3S2 (±0.3 kcal/mol)

| isomer | relative enthalpy (kcal/mol) |
| --- | --- |
| C#Cc1nc(C(=O)N[C@H]2OCC[C@@H]3CCOC[C@@H]32)sc1S | 0.0 |
| C#Cc1nc(C(=O)N[C@H]2OCC[C@H]3CCOC[C@H]32)sc1S | 0.9 |
| C#Cc1nc(C(=O)N[C@H]2OCC[C@H]3CCOC[C@@H]32)sc1S | 3.3 |
| C#Cc1nc(C(=O)N[C@H]2OCC[C@@H]3CCOC[C@H]32)sc1S | 4.7 |

C11H9N5S (±0.7 kcal/mol)

| isomer | relative enthalpy (kcal/mol) |
| --- | --- |
| CN(c1cnccn1)c1ccc2scnc2n1 | 0.0 |
| CN(c1cncnc1)c1cncc2scnc12 | 8.9 |
| c1ccc2c(SCc3nnn[nH]3)ccnc2c1 | 19.6 |
| CN(c1csnn1)c1nncc2ccccc12 | 38.2 |

C10H13NO2 (±0.2 kcal/mol)

| isomer | relative enthalpy (kcal/mol) |
| --- | --- |
| CC#C[C@H]1C(=O)NC(=O)[C@@H]1C(C)C | 0.0 |
| CC#C[C@H]1C(=O)NC(=O)[C@H]1C(C)C | 0.8 |

C8H15N (±0.19 kcal/mol)

| isomer | relative enthalpy (kcal/mol) |
| --- | --- |
| C=C[C@H]1CCC[C@@H](C)N1 | 0.0 |
| C=C[C@H]1CCC[C@H](C)N1 | 2.6 |

C11H13NO (±0.2 kcal/mol)

| isomer | relative enthalpy (kcal/mol) |
| --- | --- |
| CC(=O)C/C=C/c1ccc(N)cc1 | 0.0 |
| CC(=O)C/C=C\c1ccc(N)cc1 | 1.4 |

C8H13N5O (±0.2 kcal/mol)

| isomer | relative enthalpy (kcal/mol) |
| --- | --- |
| O/N=C\n1cnc2c1CCCNCN2 | 0.0 |
| O/N=C/n1cnc2c1CCCNCN2 | 0.2 |

C5H7NOS (±0.4 kcal/mol)

| isomer | relative enthalpy (kcal/mol) |
| --- | --- |
| CCc1nc(O)cs1 | 0.0 |
| Cc1csc(CO)n1 | 4.7 |
| COc1nc(C)cs1 | 9.8 |
| CCc1nc(S)co1 | 10.7 |
| CSc1nc(C)co1 | 11.3 |

C12H23N2OP (±0.3 kcal/mol)

| isomer | relative enthalpy (kcal/mol) |
| --- | --- |
| CP(C)[C@H]1CC[C@H]2NCC[C@@H](/C=N/O)[C@H]2C1 | 0.0 |
| CP(C)[C@H]1CC[C@H]2NCC[C@@H](/C=N\O)[C@H]2C1 | 0.3 |
| CP(C)[C@H]1CC[C@H]2NCC[C@H](/C=N\O)[C@H]2C1 | 1.1 |
| CP(C)[C@H]1CC[C@H]2NCC[C@@H](/C=N\O)[C@@H]2C1 | 4.8 |